Calculated bond lengths and angles (gas phase, atoms numbered as in the SMILES, hydrogens last):

COC(=O)CC(=S)CF

bond	length (Å)
C1-O2	1.434
O2-C3	1.337
C3=O4	1.204
C3-C5	1.512
C5-C6	1.500
C6=S7	1.616
C6-C8	1.505
C8-F9	1.387

angle	value (degrees)
C1-O2-C3	114.4
O2-C3-O4	124.2
O2-C3-C5	110.6
O4-C3-C5	125.2
C3-C5-C6	111.7
C5-C6-S7	123.5
C5-C6-C8	116.2
S7-C6-C8	120.2
C6-C8-F9	110.6

CC(C)C[C@@H](N)C#N

bond	length (Å)
C1-C2	1.523
C2-C3	1.524
C2-C4	1.527
C4-C5	1.529
C5-N6	1.456
C5-C7	1.480
C7#N8	1.157

angle	value (degrees)
C1-C2-C3	110.5
C1-C2-C4	111.9
C3-C2-C4	109.2
C2-C4-C5	114.2
C4-C5-N6	110.8
C4-C5-C7	109.3
N6-C5-C7	113.0
C5-C7-N8	178.4